Geometry of OC[C@@H]1CC[C@@H](S)C1, C6H12OS, computed (isolated molecules, Å, at the energy minimum):

Rotational constants (GHz): 3.172, 1.003, 0.900

20
C6H12OS
H 2.502 1.444 1.524
H 1.293 -0.501 -1.204
C 0.212 -0.492 -1.361
S 0.024 -0.679 -3.150
H 0.252 1.660 -1.000
H -1.062 -1.434 1.583
C -0.322 -1.014 0.902
H 0.479 1.011 2.603
H -1.474 -1.695 -0.807
C 0.554 1.283 1.545
C -0.366 0.793 -0.773
H 0.376 2.358 1.452
H 0.666 -1.231 1.307
C -0.479 0.519 0.743
H 0.059 -2.551 -0.634
O 1.842 0.950 1.036
H -1.315 -0.639 -3.160
H -1.355 0.965 -1.202
H -1.458 0.837 1.105
C -0.427 -1.585 -0.512